# Stick-man cut from calcium oxide, Ca22O22, computed

Root-mean-square spreads of the atoms along three axes (Å): as cut 5.4 × 2.7 × 1.1, relaxed 4.6 × 2.0 × 1.8

Energy released: 32.8 eV, ±2%

As cut (Å):
O -7.05 -0.02 4.69
O -4.71 0.00 -7.07
Ca -4.72 0.01 -4.72
O -4.70 0.04 -2.39
Ca -4.69 0.02 4.70
O -4.70 2.31 -4.71
O -4.72 2.34 4.73
O -2.35 -0.02 -4.65
Ca -2.35 -0.00 -2.33
O -2.34 0.04 0.02
Ca -2.36 0.01 2.36
O -2.36 -0.00 4.69
Ca -2.36 0.02 7.05
O -2.34 0.02 9.39
O -2.36 2.39 -2.38
Ca -2.34 2.37 0.01
Ca -2.38 2.32 4.75
Ca -2.32 2.38 9.39
Ca -0.02 0.00 -4.69
O 0.00 0.03 -2.36
Ca -0.01 -0.02 -0.00
O 0.02 -0.02 2.35
Ca 0.01 0.00 4.73
O 0.02 -0.03 7.03
Ca 0.01 0.01 9.39
O 0.01 0.02 11.76
Ca -0.01 2.35 -2.38
O 0.03 2.36 -0.00
Ca -0.01 2.34 2.33
O 0.01 2.36 4.72
Ca -0.00 2.36 7.07
O 0.03 2.35 9.37
Ca -0.01 2.35 11.74
Ca 2.32 -0.00 -7.04
O 2.33 0.01 -4.71
Ca 2.38 0.02 -2.34
O 2.33 -0.01 4.69
Ca 2.31 0.01 7.05
O 2.36 2.34 -7.06
Ca 2.32 2.32 -4.72
O 2.35 2.32 -2.35
Ca 2.37 2.34 4.68
Ca 4.76 0.01 4.72
O 4.70 -0.03 7.04

Relaxed (Å):
O -2.56 -0.81 4.59
O -1.37 -2.85 -5.57
Ca -2.10 -0.97 -4.65
O -4.33 -0.59 -3.79
Ca -3.79 0.98 4.99
O -1.33 1.01 -5.14
O -3.42 1.63 3.00
O -1.56 -0.42 -2.44
Ca -3.50 0.43 -1.93
O -3.08 0.05 0.26
Ca -2.75 -0.49 2.32
O -2.52 2.50 5.91
Ca -2.33 -1.56 6.56
O -2.83 0.08 7.90
O -2.41 2.45 -1.40
Ca -3.12 2.21 0.73
Ca -1.76 2.99 3.68
Ca -2.76 2.24 8.08
Ca -0.86 1.59 -3.14
O 0.54 1.50 -0.45
Ca -0.87 -0.35 -0.41
O -0.55 -0.47 1.99
Ca -0.04 -0.69 4.14
O -0.29 -0.85 6.65
Ca -0.68 -0.18 8.88
O 1.46 0.00 8.98
Ca -0.65 3.60 -0.58
O -1.22 3.15 1.57
Ca 0.35 1.56 1.75
O 0.18 1.71 4.17
Ca -0.57 1.45 6.28
O -0.63 2.04 8.51
Ca 1.56 2.06 8.82
Ca 0.28 2.19 -5.97
O 1.24 2.26 -3.81
Ca 2.01 2.38 -1.83
O 2.19 -0.48 4.68
Ca 1.95 -1.18 7.10
O 0.32 4.27 -5.86
Ca 1.10 4.53 -3.98
O 1.06 4.29 -1.72
Ca 2.33 1.65 4.74
Ca 3.60 -2.12 4.56
O 3.18 -2.76 6.36